Conformers, calculated (isolated molecules, atoms numbered as in the SMILES, hydrogens last, ±0.4 kJ/mol)

C#CCCOCOCS

conformer: shape | energy above the lowest (kJ/mol)
1: C2-C3-C4-O5 67°; C3-C4-O5-C6 -174°; C4-O5-C6-O7 -67°; O5-C6-O7-C8 -58°; C6-O7-C8-S9 -64° | 0.00
2: C2-C3-C4-O5 -62°; C3-C4-O5-C6 -83°; C4-O5-C6-O7 -70°; O5-C6-O7-C8 -65°; C6-O7-C8-S9 -72° | 2.62
3: C2-C3-C4-O5 66°; C3-C4-O5-C6 -156°; C4-O5-C6-O7 145°; O5-C6-O7-C8 -56°; C6-O7-C8-S9 -61° | 5.35
4: C2-C3-C4-O5 -67°; C3-C4-O5-C6 172°; C4-O5-C6-O7 67°; O5-C6-O7-C8 68°; C6-O7-C8-S9 176° | 8.35
5: C2-C3-C4-O5 65°; C3-C4-O5-C6 -110°; C4-O5-C6-O7 -72°; O5-C6-O7-C8 -67°; C6-O7-C8-S9 176° | 8.50

CCOc1nnc(OC(F)(F)F)nc1OC

1: C1-C2-O3-C4 179°; C2-O3-C4-N5 0°; N6-C7-O8-C9 -1°; C7-O8-C9-F10 -180°; N13-C14-O15-C16 0° | 0.00
2: C1-C2-O3-C4 -81°; C2-O3-C4-N5 -1°; N6-C7-O8-C9 -1°; C7-O8-C9-F10 -61°; N13-C14-O15-C16 0° | 2.03
3: C1-C2-O3-C4 180°; C2-O3-C4-N5 1°; N6-C7-O8-C9 -178°; C7-O8-C9-F10 179°; N13-C14-O15-C16 0° | 3.05
4: C1-C2-O3-C4 -79°; C2-O3-C4-N5 -1°; N6-C7-O8-C9 -178°; C7-O8-C9-F10 60°; N13-C14-O15-C16 0° | 5.05

CC(C)(C)c1ccc(C2CC2)s1

1: C1-C2-C5-C6 117°; C7-C8-C9-C10 -99° | 0.00
2: C1-C2-C5-C6 -10°; C7-C8-C9-C10 23° | 0.35

C=Cc1ccc(F)c(C)c1O/C=N/O

1: C1-C2-C3-C4 -22°; C8-C10-O11-C12 86°; C10-O11-C12-N13 0°; C12-N13-O14-H24 -178° | 0.00
2: C1-C2-C3-C4 -25°; C8-C10-O11-C12 -83°; C10-O11-C12-N13 -3°; C12-N13-O14-H24 179° | 0.49
3: C1-C2-C3-C4 -162°; C8-C10-O11-C12 -87°; C10-O11-C12-N13 2°; C12-N13-O14-H24 177° | 4.56

C=Cc1ccc(F)c(C)c1O/C=N\O

1: C1-C2-C3-C4 24°; C8-C10-O11-C12 -104°; C10-O11-C12-N13 -179°; C12-N13-O14-H24 180° | 0.00
2: C1-C2-C3-C4 160°; C8-C10-O11-C12 107°; C10-O11-C12-N13 175°; C12-N13-O14-H24 180° | 1.87
3: C1-C2-C3-C4 27°; C8-C10-O11-C12 -113°; C10-O11-C12-N13 -173°; C12-N13-O14-H24 0° | 6.85
4: C1-C2-C3-C4 -19°; C8-C10-O11-C12 66°; C10-O11-C12-N13 23°; C12-N13-O14-H24 178° | 8.31

NNc1c(Oc2sccc2SC[N+](=O)[O-])c[nH]c1/C=N/O

1: H22-N1-N2-C3 27°; N1-N2-C3-C4 -145°; C3-C4-O5-C6 -94°; C4-O5-C6-S7 15°; C9-C10-S11-C12 -95° | 0.00
2: H22-N1-N2-C3 -155°; N1-N2-C3-C4 -151°; C3-C4-O5-C6 -104°; C4-O5-C6-S7 24°; C9-C10-S11-C12 -128° | 1.32
3: H22-N1-N2-C3 -157°; N1-N2-C3-C4 -138°; C3-C4-O5-C6 -129°; C4-O5-C6-S7 -112°; C9-C10-S11-C12 95° | 1.36
4: H22-N1-N2-C3 25°; N1-N2-C3-C4 -140°; C3-C4-O5-C6 -179°; C4-O5-C6-S7 -86°; C9-C10-S11-C12 102° | 5.84
5: H22-N1-N2-C3 26°; N1-N2-C3-C4 -145°; C3-C4-O5-C6 -54°; C4-O5-C6-S7 141°; C9-C10-S11-C12 -82° | 7.54